Calculated conformers of CS(=O)(=O)N[C@@H](C(=O)O)[N+](=O)[O-] (isolated molecules, atoms numbered as in the SMILES, hydrogens last, ±0.1 kcal/mol)

conformer: shape | relative energy (kcal/mol)
1: C1-S2-N5-C6 112°; S2-N5-C6-C7 147°; N5-C6-C7-O8 -10°; C6-C7-O9-H18 -9°; N5-C6-N10-O11 0°; hydrogen bond O9-H···O12 1.85 Å | 0.00
2: C1-S2-N5-C6 91°; S2-N5-C6-C7 160°; N5-C6-C7-O8 16°; C6-C7-O9-H18 -178°; N5-C6-N10-O11 156° | 0.64
3: C1-S2-N5-C6 -111°; S2-N5-C6-C7 167°; N5-C6-C7-O8 52°; C6-C7-O9-H18 -180°; N5-C6-N10-O11 177° | 1.97
4: C1-S2-N5-C6 -65°; S2-N5-C6-C7 -26°; N5-C6-C7-O8 92°; C6-C7-O9-H18 174°; N5-C6-N10-O11 -9° | 3.31
5: C1-S2-N5-C6 70°; S2-N5-C6-C7 153°; N5-C6-C7-O8 145°; C6-C7-O9-H18 7°; N5-C6-N10-O11 146° | 3.50